## Bond dissociation enthalpies, computed (isolated molecules, 298.15 K, machine-learned potential, ±1.9 kJ/mol)

### C[Si](C)(C)C(F)CF

bond  radicals formed              bond dissociation enthalpy (kJ/mol)
C-Si  C[Si](C)C + F[CH]CF          364.6
C-C   C[Si](C)(C)[CH]F + [CH2]F    366.9
C-Si  [CH3] + C[Si](C)C(F)CF       390.1
C-H   C[Si](C)(C)[C](F)CF + [H]    392.5
C-H   C[Si](C)(C)C(F)[CH]F + [H]   413.8
C-H   [CH2][Si](C)(C)C(F)CF + [H]  424.8
C-F   C[Si](C)(C)[CH]CF + [F]      442.8
C-F   [CH2]C(F)[Si](C)(C)C + [F]   463.5

### NCCC(O)CCl

bond  radicals formed        bond dissociation enthalpy (kJ/mol)
C-C   NCC[CH]O + [CH2]Cl     354.0
C-C   [CH2]N + [CH2]C(O)CCl  358.0
C-Cl  [CH2]C(O)CCN + [Cl]    360.9
C-N   [NH2] + [CH2]CC(O)CCl  367.9
C-C   [CH2]CN + O[CH]CCl     371.4
C-H   NCC[C](O)CCl + [H]     376.9
C-H   N[CH]CC(O)CCl + [H]    388.8
C-O   NCC[CH]CCl + [OH]      407.9
C-H   NCCC(O)[CH]Cl + [H]    413.4
N-H   [NH]CCC(O)CCl + [H]    420.5
C-H   NC[CH]C(O)CCl + [H]    422.4
O-H   NCCC([O])CCl + [H]     456.6